Calculated effects of one substituent (gas phase, 298.15 K, machine-learned potential, ±0.6 kcal/mol):

Bond dissociation enthalpy

| substituent | molecule | product | bond dissociation enthalpy (kcal/mol) |
| --- | --- | --- | --- |
| trimethylsilyl | C[Si](C)(C)CSCc1cccs1 | C[Si](C)(C)C[S] + [CH2]c1cccs1 | 57.1 |
| H | CSCc1cccs1 | C[S] + [CH2]c1cccs1 | 58.8 |
| carboxymethyl | O=C(O)CCSCc1cccs1 | O=C(O)CC[S] + [CH2]c1cccs1 | 60.2 |
| 2-oxopropyl | CC(=O)CCSCc1cccs1 | CC(=O)CC[S] + [CH2]c1cccs1 | 60.6 |
| phenoxy | c1ccc(OCSCc2cccs2)cc1 | [S]COc1ccccc1 + [CH2]c1cccs1 | 60.7 |
| 4-methylphenyl | Cc1ccc(CSCc2cccs2)cc1 | Cc1ccc(C[S])cc1 + [CH2]c1cccs1 | 62.1 |
| 4-pyridyl | c1csc(CSCc2ccncc2)c1 | [CH2]c1cccs1 + [S]Cc1ccncc1 | 62.4 |
| 4-nitrophenyl | O=[N+]([O-])c1ccc(CSCc2cccs2)cc1 | O=[N+]([O-])c1ccc(C[S])cc1 + [CH2]c1cccs1 | 62.6 |

| substituent | molecule | product | bond dissociation enthalpy (kcal/mol) |
| --- | --- | --- | --- |
| fluoro | O=C(OCF)c1cccc(C2CC2)c1 | O=[C]c1cccc(C2CC2)c1 + [O]CF | 93.7 |
| chloro | O=C(OCCl)c1cccc(C2CC2)c1 | O=[C]c1cccc(C2CC2)c1 + [O]CCl | 95.6 |
| methylthio | CSCOC(=O)c1cccc(C2CC2)c1 | CSC[O] + O=[C]c1cccc(C2CC2)c1 | 97.0 |
| cyclopropyl | O=C(OCC1CC1)c1cccc(C2CC2)c1 | O=[C]c1cccc(C2CC2)c1 + [O]CC1CC1 | 98.9 |
| nitro | O=C(OC[N+](=O)[O-])c1cccc(C2CC2)c1 | O=[C]c1cccc(C2CC2)c1 + [O]C[N+](=O)[O-] | 99.3 |
| ethynyl | C#CCOC(=O)c1cccc(C2CC2)c1 | C#CC[O] + O=[C]c1cccc(C2CC2)c1 | 100.4 |
| acetamido | CC(=O)NCOC(=O)c1cccc(C2CC2)c1 | CC(=O)NC[O] + O=[C]c1cccc(C2CC2)c1 | 101.5 |
| methoxycarbonyl | COC(=O)COC(=O)c1cccc(C2CC2)c1 | COC(=O)C[O] + O=[C]c1cccc(C2CC2)c1 | 101.9 |

Proton affinity

| substituent | molecule | product | proton affinity (kcal/mol) |
| --- | --- | --- | --- |
| trifluoromethyl | O=C(OCC(F)(F)F)C(O)c1ccccc1 | OC(C(=[OH+])OCC(F)(F)F)c1ccccc1 | 197.4 |
| methylsulfonyl | CS(=O)(=O)COC(=O)C(O)c1ccccc1 | CS(=O)(=O)COC(=[OH+])C(O)c1ccccc1 | 198.9 |
| ethynyl | C#CCOC(=O)C(O)c1ccccc1 | C#CCOC(=[OH+])C(O)c1ccccc1 | 203.8 |
| H | COC(=O)C(O)c1ccccc1 | COC(=[OH+])C(O)c1ccccc1 | 204.1 |
| hydroxymethyl | O=C(OCCO)C(O)c1ccccc1 | OCCOC(=[OH+])C(O)c1ccccc1 | 206.4 |
| methyl | CCOC(=O)C(O)c1ccccc1 | CCOC(=[OH+])C(O)c1ccccc1 | 206.5 |
| ethyl | CCCOC(=O)C(O)c1ccccc1 | CCCOC(=[OH+])C(O)c1ccccc1 | 206.8 |
| isopropyl | CC(C)COC(=O)C(O)c1ccccc1 | CC(C)COC(=[OH+])C(O)c1ccccc1 | 207.3 |